Calculated reaction thermochemistry (gas phase, 298.15 K, ±5 kJ/mol)

| reaction | heat of reaction (kJ/mol) | Gibbs energy of reaction (kJ/mol) |
| --- | --- | --- |
| CSC(N)(Cl)c1ccc(C#CC2CCCSC2)nc1[N+](=O)[O-] + nitric acid, O[N+](=O)[O-] ⇌ CSC(N)(Cl)c1c([N+](=O)[O-])cc(C#CC2CCCSC2)nc1[N+](=O)[O-] + water, O | -77 | -67 |